Vibrations, computed (isolated molecules, harmonic)

**CC(=O)N[C@H]1C[C@@H](C(C)C)CCC1=O, C11H19NO2**

Frequencies (harmonic, cm-1): 40, 48, 60, 74, 88, 96, 166, 181, 188, 231, 250, 274, 281, 317, 335, 386, 413, 448, 468, 504, 515, 560, 591, 648, 651, 716, 781, 824, 861, 900, 928, 936, 970, 974, 991, 1010, 1016, 1055, 1061, 1067, 1092, 1114, 1143, 1163, 1193, 1208, 1217, 1241, 1266, 1279, 1293, 1315, 1346, 1350, 1355, 1369, 1394, 1399, 1404, 1411, 1415, 1428, 1479, 1480, 1491, 1494, 1496, 1504, 1509, 1515, 1518, 1543, 1735, 1771, 2988, 3010, 3022, 3033, 3034, 3036, 3037, 3043, 3058, 3085, 3106, 3110, 3112, 3115, 3119, 3122, 3140, 3155, 3610
Zero-point energy: 182.6 kcal/mol
Entropy at 298.15 K (vibrations below 60 cm^-1 counted as 60): 519.2 J/(mol K)
Rotational constants (GHz): 0.898, 0.456, 0.339

**COC(=O)c1ncc(OC2(OC(=O)c3nsc4c3CC4)CCC2)[nH]1, C15H15N3O5S**

Frequencies (harmonic, cm-1): 26, 32, 40, 48, 55, 78, 95, 102, 116, 134, 146, 150, 159, 199, 203, 215, 228, 242, 278, 303, 330, 340, 403, 408, 417, 456, 483, 513, 518, 548, 601, 620, 652, 657, 677, 701, 747, 750, 776, 788, 790, 797, 815, 820, 826, 845, 859, 889, 897, 924, 933, 938, 960, 967, 1039, 1041, 1051, 1059, 1096, 1111, 1153, 1165, 1169, 1185, 1186, 1186, 1201, 1204, 1212, 1217, 1232, 1253, 1264, 1275, 1287, 1290, 1302, 1318, 1337, 1378, 1442, 1464, 1468, 1471, 1478, 1483, 1486, 1497, 1499, 1506, 1508, 1515, 1538, 1617, 1757, 1785, 3064, 3084, 3087, 3090, 3095, 3100, 3138, 3144, 3149, 3151, 3164, 3172, 3181, 3264, 3432
Zero-point energy: 185.2 kcal/mol
Entropy at 298.15 K (vibrations below 60 cm^-1 counted as 60): 644.6 J/(mol K)
Rotational constants (GHz): 0.245, 0.205, 0.117